Calculated positions (Å) and forces (kcal/mol/Å, ±0.2), distorted molecules. Atoms in the order of the SMILES, hydrogens last

**C=C[C@@H](C#CC)N/C=C/C(N)=O**

Energy above the relaxed shape: 105.8 kcal/mol

24
positions, forces
C 3.372 -1.196 -0.927 -1.7 -19.4 -35.1
C 2.850 -0.322 -0.056 48.5 -29.8 24.1
C 1.347 -0.095 0.067 90.3 136.4 -8.5
C 0.577 -0.502 -0.982 -84.6 -89.6 -92.9
C -0.135 -1.148 -1.759 -28.1 -8.5 -23.1
C -1.140 -1.845 -2.870 -69.6 175.7 93.4
N 0.870 -0.184 1.346 223.8 -238.3 33.0
C -0.163 0.124 1.875 -285.9 184.1 44.7
C -1.019 1.181 1.286 29.0 -62.3 86.0
C -2.183 1.685 2.058 11.6 -22.1 -80.7
N -2.988 2.558 1.354 104.4 -11.2 -85.6
O -2.572 1.164 3.051 -15.5 -15.9 75.1
H 4.466 -1.433 -1.058 -30.7 13.7 10.7
H 2.704 -1.719 -1.678 18.0 14.8 24.6
H 3.647 0.131 0.661 -49.7 -7.9 -22.9
H 1.402 1.029 -0.102 -7.5 -7.5 4.5
H -1.367 -0.971 -3.620 17.3 -47.8 23.9
H -2.215 -2.053 -2.393 60.5 6.6 -16.0
H -0.713 -2.656 -3.204 48.5 -93.3 -48.2
H 1.221 -1.240 1.807 -17.8 85.4 -37.9
H -0.583 -0.201 2.842 20.7 -4.3 -12.0
H -0.862 1.569 0.344 14.5 14.8 -43.0
H -2.497 2.938 0.452 -47.3 -10.4 63.3
H -3.702 2.950 1.848 -49.1 37.0 22.6

**O=C(Cc1ccccc1)SCc1ccccc1**

Energy above the relaxed shape: 10.4 kcal/mol

31
positions, forces
O 2.546 1.126 0.008 51.1 -32.2 26.3
C 1.658 1.656 -0.543 -51.0 26.0 -46.2
C 1.306 1.500 -2.043 27.0 16.0 18.8
C 0.281 0.443 -2.165 -28.8 -26.8 -17.8
C 0.491 -0.866 -1.652 -25.5 35.4 0.9
C -0.527 -1.810 -1.676 10.9 24.0 -22.9
C -1.699 -1.525 -2.358 -15.3 0.3 1.7
C -1.926 -0.263 -2.901 -8.7 11.3 -17.8
C -0.942 0.729 -2.827 18.3 -31.0 22.1
S 0.454 2.636 0.283 -10.3 9.0 2.9
C 0.745 2.043 1.950 -5.1 39.8 40.4
C 0.288 0.658 2.175 -4.8 -21.9 -11.1
C -1.060 0.330 2.024 11.7 -52.9 10.8
C -1.506 -1.002 2.142 34.1 2.6 10.2
C -0.562 -2.010 2.435 -11.5 28.2 -4.9
C 0.780 -1.665 2.587 8.4 -37.8 -2.7
C 1.205 -0.366 2.417 -2.7 14.9 3.7
H 0.947 2.462 -2.428 -0.4 -5.1 1.5
H 2.251 1.261 -2.535 -2.6 -2.6 -2.8
H 1.356 -1.049 -1.072 21.4 -5.8 6.4
H -0.323 -2.756 -1.265 -1.7 -23.6 11.2
H -2.473 -2.275 -2.439 -0.1 -0.5 0.6
H -2.867 -0.036 -3.454 19.0 -7.5 14.0
H -1.087 1.691 -3.258 -4.2 13.5 -4.9
H 1.801 2.205 2.229 -10.4 -5.2 -6.0
H 0.136 2.721 2.638 17.5 -13.7 -23.7
H -1.792 1.023 1.797 -25.1 38.4 -9.4
H -2.547 -1.258 2.057 -4.0 2.0 -3.3
H -0.904 -3.017 2.522 0.6 -12.1 2.5
H 1.516 -2.482 2.761 -13.4 18.8 -1.2
H 2.246 -0.106 2.474 5.5 -1.4 0.8

**CC[C@@](N)(O)CC(F)(F)F**

Energy above the relaxed shape: 89.9 kcal/mol

20
positions, forces
C -0.433 -1.145 1.504 -93.9 59.7 170.2
C -1.118 -0.484 0.450 -102.9 116.2 13.4
C -0.278 -0.318 -0.689 78.4 33.8 -93.5
N 0.004 -1.669 -1.172 41.2 52.5 -68.5
O -0.858 0.483 -1.831 3.5 -28.4 34.4
C 1.195 0.386 -0.459 -33.0 -2.8 -48.9
C 1.045 1.726 0.190 49.7 65.0 73.8
F 0.862 1.847 1.640 -27.2 -39.6 -55.3
F 2.190 2.377 0.161 64.6 -5.9 -16.9
F 0.279 2.651 -0.337 -59.0 -14.3 -15.9
H -1.308 -1.256 2.504 58.9 2.9 -64.8
H 0.405 -0.739 2.047 2.6 29.0 -9.1
H -0.146 -2.034 1.328 37.5 -153.8 -36.6
H -2.139 -0.894 0.017 46.1 7.7 31.0
H -1.412 0.608 0.936 9.7 -54.1 -35.8
H -0.890 -1.967 -1.570 9.1 -4.7 -3.8
H 0.657 -1.379 -2.032 -43.8 -38.2 44.7
H -1.037 1.373 -1.509 -0.1 -2.9 0.9
H 1.752 -0.228 0.202 15.1 -10.0 12.2
H 1.887 0.564 -1.513 -56.5 -12.1 68.5

**COC/C=C/c1cccc(S(C)(=O)=O)c1**

Energy above the relaxed shape: 144.6 kcal/mol

29
positions, forces
C -3.047 1.252 4.303 90.3 -2.5 63.6
O -2.265 1.031 3.126 -22.4 9.8 -14.3
C -1.420 -0.122 3.046 13.3 103.9 159.4
C -0.588 -0.097 1.955 50.6 32.9 -168.6
C -0.703 0.858 0.809 48.4 -171.7 151.1
C 0.094 0.712 -0.329 -97.1 180.8 -9.8
C -0.078 1.908 -1.157 160.7 -144.9 -114.2
C 0.729 1.915 -2.402 -22.1 -93.9 130.5
C 1.630 0.837 -2.709 -32.3 -29.7 27.6
C 1.610 -0.363 -1.964 -128.2 146.9 82.2
S 2.361 -1.698 -2.417 140.5 -107.8 13.3
C 1.193 -2.584 -3.302 69.1 -32.3 -165.5
O 2.762 -2.522 -1.270 -36.1 21.9 -17.7
O 3.514 -1.350 -3.228 -32.8 6.6 -10.4
C 0.656 -0.328 -0.750 167.6 -180.9 -91.7
H -2.221 1.324 5.259 -44.7 3.8 -52.0
H -3.589 0.390 4.634 -19.3 -10.5 -8.9
H -3.626 2.198 4.331 11.5 -18.8 -16.9
H -0.645 0.022 4.125 -37.1 -12.0 -57.8
H -1.929 -0.955 3.334 -32.6 -61.7 3.0
H 0.143 -0.954 1.869 -21.1 24.1 1.7
H -1.276 1.625 1.059 -57.9 78.8 6.3
H -0.665 2.566 -0.767 -75.8 103.0 33.9
H 0.734 2.731 -2.933 0.2 96.2 -71.5
H 2.247 0.736 -3.562 11.5 20.4 -20.8
H 1.770 -3.599 -3.824 -28.0 64.6 44.1
H 0.461 -2.961 -2.704 -56.7 -12.4 30.7
H 0.968 -2.009 -4.380 -2.5 -28.0 75.5
H 0.825 -1.252 -0.168 -16.8 13.3 -2.7

**COCOC(=O)/C=C\Cl**

Energy above the relaxed shape: 4.2 kcal/mol

16
positions, forces
C 1.457 -2.545 -0.129 19.5 38.0 18.5
O 1.360 -1.697 -1.250 -16.5 12.5 -22.1
C 0.195 -0.898 -1.273 34.0 -22.1 6.3
O 0.366 0.090 -0.274 -14.0 25.6 9.7
C -0.706 0.948 -0.142 41.3 -16.8 24.6
O -1.692 0.848 -0.790 -27.6 -0.7 -21.8
C -0.442 1.918 0.944 17.8 -4.1 -3.3
C -1.303 2.865 1.313 20.9 15.1 28.0
Cl -2.858 3.107 0.723 -13.3 3.9 -5.2
H 2.355 -3.140 -0.224 1.2 -2.6 -5.6
H 0.599 -3.162 -0.054 -19.7 -15.3 6.1
H 1.589 -1.889 0.761 -6.6 -16.8 -5.2
H -0.681 -1.482 -1.037 -9.3 -4.6 -1.0
H 0.136 -0.437 -2.248 -1.2 0.4 -4.5
H 0.545 1.876 1.438 -17.7 0.6 -9.1
H -0.999 3.575 2.110 -8.8 -13.0 -15.3

**C=C[C@@H](O)OC(=O)CC(=C)C**

Energy above the relaxed shape: 7.2 kcal/mol

23
positions, forces
C 0.824 2.502 -3.439 15.7 -22.4 40.9
C 1.190 2.419 -2.138 -20.8 -13.0 -63.5
C 1.359 1.129 -1.467 -13.0 17.8 27.3
O 2.577 1.124 -0.831 2.8 -19.0 2.1
O 0.264 1.098 -0.443 10.6 -17.9 -8.2
C 0.195 -0.073 0.216 14.0 -19.8 -2.9
O 0.984 -1.004 0.034 -24.6 30.7 4.6
C -0.942 -0.066 1.237 28.0 9.6 10.7
C -1.123 -1.384 1.938 -10.9 -2.1 -31.3
C -0.926 -1.500 3.231 10.5 -11.3 27.6
C -1.639 -2.522 1.092 11.0 50.9 -41.0
H 0.657 1.628 -4.029 -1.5 -13.7 -3.3
H 0.746 3.399 -3.967 -4.0 31.9 -9.2
H 1.338 3.275 -1.572 8.6 32.4 23.2
H 1.190 0.315 -2.142 -0.1 -16.2 -3.5
H 2.680 0.222 -0.481 1.4 8.2 -1.5
H -1.846 0.254 0.737 -5.6 2.6 -3.6
H -0.650 0.741 1.960 -9.2 -15.1 -12.0
H -1.067 -2.451 3.745 -0.3 6.7 -3.2
H -0.527 -0.681 3.806 -2.0 2.8 3.6
H -0.950 -2.752 0.262 -2.6 6.0 6.7
H -1.763 -3.392 1.620 -10.3 -44.7 33.1
H -2.584 -2.216 0.621 2.3 -4.6 3.5